Acidities of OCCSc1nnns1 (calculated, gas phase, 298.15 K, from a machine-learned potential, ±2 kJ/mol):

ion formed,atom,deprotonation enthalpy (kJ/mol)
[O-]CCSc1nnns1,O,1496